Calculated positions (Å), a relaxed molecule. Atoms in the order of the SMILES, hydrogens last

NCNC(=S)N[N+](=O)[O-]

Positions:
N1 0.294 -1.677 -1.960
C2 0.676 -1.605 -0.582
N3 0.075 -0.516 0.202
C4 0.455 0.745 0.056
S5 1.622 1.308 -0.977
N6 -0.174 1.715 0.847
N7 -1.205 1.586 1.746
O8 -1.655 0.470 1.969
O9 -1.578 2.625 2.249
H10 0.604 -0.850 -2.452
H11 -0.707 -1.762 -2.069
H12 0.394 -2.523 -0.074
H13 1.756 -1.484 -0.527
H14 -0.665 -0.705 0.861
H15 0.105 2.675 0.712